# Reaction energies (computed, gas phase, 298.15 K, ±0.6 kcal/mol)

reaction,reaction enthalpy (kcal/mol),Gibbs energy of reaction (kcal/mol)
CS(=O)(=O)C(Cl)CBr ⇌ CS(=O)(=O)C=CBr + Cl (hydrogen chloride),14.1,3.3
CS(=O)(=O)C(Cl)CBr + N (ammonia) ⇌ CS(=O)(=O)C(Cl)CN + Br (hydrogen bromide),1.4,2.3
CS(=O)(=O)C(Cl)CBr + O (water) ⇌ CS(=O)(=O)C(O)CBr + Cl (hydrogen chloride),0.3,0.6
CS(=O)(=O)C(Cl)CBr + Cl (hydrogen chloride) ⇌ CS(=O)(=O)C(Cl)CCl + Br (hydrogen bromide),2.3,2.2
CS(=O)(=O)C(Cl)CBr + C (methane) ⇌ CCBr (bromoethane) + CS(=O)(=O)CCl,3.0,0.7
CS(=O)(=O)C(Cl)CBr ⇌ C=C(Cl)S(C)(=O)=O + Br (hydrogen bromide),16.5,5.9
CS(=O)(=O)C(Cl)CBr + ClCl (chlorine) ⇌ CS(=O)(=O)C(Cl)(Cl)CBr + Cl (hydrogen chloride),-23.6,-22.6
CS(=O)(=O)C(Cl)CBr + C (methane) ⇌ CBr (bromomethane) + CC(Cl)S(C)(=O)=O,0.3,-1.1